## Isomers, computed (gas phase, 298.15 K)

### C7H8BrNO (±0.8 kJ/mol)

isomer: enthalpy above the lowest of these (kJ/mol)
- N#CC[C@H]1CC[C@@H](Br)C1=O: 0.0
- N#CC[C@H]1CC[C@H](Br)C1=O: 1.3

### C12H13NO3 (±1.1 kJ/mol)

- CC(=O)CCC(=O)O/N=C/c1ccccc1: 0.0
- CC(=O)CCC(=O)O/N=C\c1ccccc1: 8.9

### C5H9NO2S (±0.8 kJ/mol)

- CC(=O)/C=N/C[S@](C)=O: 0.0
- CC(=O)/C=N\C[S@](C)=O: 11.1

### C8H18OSi (±0.8 kJ/mol)

- CC(C)/C=C\O[Si](C)(C)C: 0.0
- CC(C)/C=C/O[Si](C)(C)C: 1.8

### C7H13BrO2 (±1.9 kJ/mol)

- CC(=O)OCCCCCBr: 12.6
- CC(=O)[C@H](Br)CCCCO: 65.1
- CO[C@](O)(CBr)C1CCC1: 150.3
- CC(C)[C@]1(Br)CCOCO1: 71.6
- COO[C@H]1CCC[C@H](Br)C1: 300.0
- CC(=O)O[C@H](Br)CC(C)C: 1.6
- C=C(C)C(CBr)(OC)OC: 176.3
- OCCCC[C@H](Br)[C@H]1CO1: 183.8
- CC(C)CC(=O)C[C@H](O)Br: 32.2
- CC[C@H](CCBr)OC(C)=O: 0.0
- COC(=O)CCCCCBr: 24.4
- BrCOCOCC1CCC1: 203.7

### C5H6F3NO2 (±0.9 kJ/mol)

- N[C@H]1C(=O)OC[C@H]1C(F)(F)F: 11.2
- N[C@H]1C(=O)OC[C@@H]1C(F)(F)F: 0.0

### C11H10N4O3 (±1.2 kJ/mol)

- O=[N+]([O-])c1ncc(Cc2cccc(/C=N\O)c2)[nH]1: 3.1
- O=[N+]([O-])c1ncc(Cc2cccc(/C=N/O)c2)[nH]1: 0.0

### C10H15BN2O7S (±1.3 kJ/mol)

- O=S(=O)(c1conn1)[C@H]1[C@H](CO)[C@H](O)C[C@@H]2[C@@H](B(O)O)[C@@H]21: 0.0
- O=S(=O)(c1conn1)[C@H]1[C@H](CO)[C@@H](O)C[C@@H]2[C@H](B(O)O)[C@@H]21: 22.7
- O=S(=O)(c1conn1)[C@H]1[C@H](CO)[C@@H](O)C[C@H]2[C@@H](B(O)O)[C@@H]21: 109.7
- O=S(=O)(c1conn1)[C@H]1[C@H](CO)[C@H](O)C[C@H]2[C@H](B(O)O)[C@@H]21: 124.8